**Enthalpies of homolysis (computed, isolated molecules, 298.15 K, some bonds left out, from a machine-learned potential, ±2 kJ/mol)**

**CSCN(C)C(=O)CB(O)O**

| bond | radicals formed | enthalpy of homolysis (kJ/mol) |
| --- | --- | --- |
| C-S | methyl radical ([CH3]) + CN(C[S])C(=O)CB(O)O | 303.8 |
| C-S | C[S] + [CH2]N(C)C(=O)CB(O)O | 267.6 |
| C-N | [CH2]SC + C[N]C(=O)CB(O)O | 345.3 |
| C-N | CSC[N]C(=O)CB(O)O + methyl radical ([CH3]) | 367.9 |
| C-N | C[N]CSC + O=[C]CB(O)O | 384.9 |
| C-C | CSCN(C)[C]=O + [CH2]B(O)O | 356.5 |
| C-B | [CH2]C(=O)N(C)CSC + O[B]O | 437.0 |
| B-O | CSCN(C)C(=O)C[B]O + hydroxyl radical ([OH]) | 621.5 |
| C-H | CS[CH]N(C)C(=O)CB(O)O + hydrogen atom ([H]) | 382.8 |
| C-H | [CH2]N(CSC)C(=O)CB(O)O + hydrogen atom ([H]) | 381.4 |
| C-H | CSCN(C)C(=O)[CH]B(O)O + hydrogen atom ([H]) | 382.9 |
| O-H | CSCN(C)C(=O)CB([O])O + hydrogen atom ([H]) | 478.0 |

**CSCN(C)C(=O)CBr**

| bond | radicals formed | enthalpy of homolysis (kJ/mol) |
| --- | --- | --- |
| C-S | methyl radical ([CH3]) + CN(C[S])C(=O)CBr | 316.1 |
| C-S | C[S] + [CH2]N(C)C(=O)CBr | 281.1 |
| C-N | [CH2]SC + C[N]C(=O)CBr | 350.9 |
| C-N | CSC[N]C(=O)CBr + methyl radical ([CH3]) | 374.3 |
| C-N | C[N]CSC + O=[C]CBr | 382.0 |
| C-C | CSCN(C)[C]=O + [CH2]Br | 348.1 |
| C-Br | [CH2]C(=O)N(C)CSC + bromine atom ([Br]) | 273.7 |
| C-H | [CH2]SCN(C)C(=O)CBr + hydrogen atom ([H]) | 396.9 |
| C-H | CS[CH]N(C)C(=O)CBr + hydrogen atom ([H]) | 385.9 |
| C-H | [CH2]N(CSC)C(=O)CBr + hydrogen atom ([H]) | 392.1 |
| C-H | CSCN(C)C(=O)[CH]Br + hydrogen atom ([H]) | 399.1 |

**CSCN(C)C(=O)CC(C)(C)C**

| bond | radicals formed | enthalpy of homolysis (kJ/mol) |
| --- | --- | --- |
| C-S | methyl radical ([CH3]) + CN(C[S])C(=O)CC(C)(C)C | 312.7 |
| C-S | C[S] + [CH2]N(C)C(=O)CC(C)(C)C | 276.7 |
| C-N | [CH2]SC + C[N]C(=O)CC(C)(C)C | 347.4 |
| C-N | CSC[N]C(=O)CC(C)(C)C + methyl radical ([CH3]) | 369.0 |
| C-N | C[N]CSC + CC(C)(C)C[C]=O | 376.9 |
| C-C | CSCN(C)[C]=O + [CH2]C(C)(C)C | 355.5 |
| C-C | [CH2]C(=O)N(C)CSC + tert-butyl radical (C[C](C)C) | 346.1 |
| C-C | CSCN(C)C(=O)C[C](C)C + methyl radical ([CH3]) | 359.6 |
| C-H | [CH2]SCN(C)C(=O)CC(C)(C)C + hydrogen atom ([H]) | 393.3 |
| C-H | CS[CH]N(C)C(=O)CC(C)(C)C + hydrogen atom ([H]) | 386.7 |
| C-H | [CH2]N(CSC)C(=O)CC(C)(C)C + hydrogen atom ([H]) | 390.8 |
| C-H | CSCN(C)C(=O)[CH]C(C)(C)C + hydrogen atom ([H]) | 396.1 |
| C-H | [CH2]C(C)(C)CC(=O)N(C)CSC + hydrogen atom ([H]) | 427.4 |

**CSCN(C)C(=O)CC(C)=O**

| bond | radicals formed | enthalpy of homolysis (kJ/mol) |
| --- | --- | --- |
| C-S | methyl radical ([CH3]) + CC(=O)CC(=O)N(C)C[S] | 313.1 |
| C-S | C[S] + [CH2]N(C)C(=O)CC(C)=O | 281.6 |
| C-N | [CH2]SC + C[N]C(=O)CC(C)=O | 355.1 |
| C-N | CSC[N]C(=O)CC(C)=O + methyl radical ([CH3]) | 377.8 |
| C-N | C[N]CSC + CC(=O)C[C]=O | 389.1 |
| C-C | CSCN(C)[C]=O + [CH2]C(C)=O | 333.6 |
| C-C | [CH2]C(=O)N(C)CSC + acetyl radical (C[C]=O) | 335.6 |
| C-C | CSCN(C)C(=O)C[C]=O + methyl radical ([CH3]) | 357.7 |
| C-H | [CH2]SCN(C)C(=O)CC(C)=O + hydrogen atom ([H]) | 394.2 |
| C-H | CS[CH]N(C)C(=O)CC(C)=O + hydrogen atom ([H]) | 384.4 |
| C-H | [CH2]N(CSC)C(=O)CC(C)=O + hydrogen atom ([H]) | 395.0 |
| C-H | CSCN(C)C(=O)[CH]C(C)=O + hydrogen atom ([H]) | 391.4 |
| C-H | [CH2]C(=O)CC(=O)N(C)CSC + hydrogen atom ([H]) | 400.0 |

**CSCN(C)C(=O)CC=O**

| bond | radicals formed | enthalpy of homolysis (kJ/mol) |
| --- | --- | --- |
| C-S | methyl radical ([CH3]) + CN(C[S])C(=O)CC=O | 315.2 |
| C-S | C[S] + [CH2]N(C)C(=O)CC=O | 281.0 |
| C-N | [CH2]SC + C[N]C(=O)CC=O | 354.6 |
| C-N | CSC[N]C(=O)CC=O + methyl radical ([CH3]) | 372.9 |
| C-N | C[N]CSC + O=[C]CC=O | 389.3 |
| C-C | CSCN(C)[C]=O + [CH2]C=O | 325.2 |
| C-C | [CH2]C(=O)N(C)CSC + formyl radical ([CH]=O) | 332.6 |
| C-H | [CH2]SCN(C)C(=O)CC=O + hydrogen atom ([H]) | 396.1 |
| C-H | CS[CH]N(C)C(=O)CC=O + hydrogen atom ([H]) | 385.3 |
| C-H | [CH2]N(CSC)C(=O)CC=O + hydrogen atom ([H]) | 393.2 |
| C-H | CSCN(C)C(=O)[CH]C=O + hydrogen atom ([H]) | 382.7 |
| C-H | CSCN(C)C(=O)C[C]=O + hydrogen atom ([H]) | 374.7 |

**CSCN(C)C(=O)CCc1ccccc1**

| bond | radicals formed | enthalpy of homolysis (kJ/mol) |
| --- | --- | --- |
| C-S | methyl radical ([CH3]) + CN(C[S])C(=O)CCc1ccccc1 | 317.9 |
| C-S | C[S] + [CH2]N(C)C(=O)CCc1ccccc1 | 285.1 |
| C-N | [CH2]SC + C[N]C(=O)CCc1ccccc1 | 351.3 |
| C-N | CSC[N]C(=O)CCc1ccccc1 + methyl radical ([CH3]) | 370.3 |
| C-N | C[N]CSC + O=[C]CCc1ccccc1 | 388.6 |
| C-C | CSCN(C)[C]=O + [CH2]Cc1ccccc1 | 367.0 |
| C-C | [CH2]C(=O)N(C)CSC + benzyl radical ([CH2]c1ccccc1) | 318.5 |
| C-C | [CH2]CC(=O)N(C)CSC + phenyl radical ([c]1ccccc1) | 439.8 |
| C-H | [CH2]SCN(C)C(=O)CCc1ccccc1 + hydrogen atom ([H]) | 397.0 |
| C-H | CS[CH]N(C)C(=O)CCc1ccccc1 + hydrogen atom ([H]) | 390.5 |
| C-H | [CH2]N(CSC)C(=O)CCc1ccccc1 + hydrogen atom ([H]) | 395.8 |
| C-H | CSCN(C)C(=O)[CH]Cc1ccccc1 + hydrogen atom ([H]) | 397.2 |
| C-H | CSCN(C)C(=O)C[CH]c1ccccc1 + hydrogen atom ([H]) | 369.9 |
| C-H | CSCN(C)C(=O)CCc1[c]cccc1 + hydrogen atom ([H]) | 468.7 |
| C-H | CSCN(C)C(=O)CCc1c[c]ccc1 + hydrogen atom ([H]) | 470.6 |
| C-H | CSCN(C)C(=O)CCc1cc[c]cc1 + hydrogen atom ([H]) | 472.1 |